Enthalpies of homolysis of CS(=O)c1cc([Si](C)(C)C)n[nH]1 (calculated, gas phase, 298.15 K, ±0.02 eV)

{"bond": "C-H", "radicals_formed": "CS(=O)c1[c]c([Si](C)(C)C)n[nH]1 + hydrogen atom, [H]", "enthalpy_of_homolysis_ev": 5.199}
{"bond": "C-Si", "radicals_formed": "CS(=O)c1c[c]n[nH]1 + C[Si](C)C", "enthalpy_of_homolysis_ev": 4.754}
{"bond": "N-H", "radicals_formed": "CS(=O)C1=CC([Si](C)(C)C)=N[N]1 + hydrogen atom, [H]", "enthalpy_of_homolysis_ev": 4.727}
{"bond": "C-H", "radicals_formed": "[CH2]S(=O)c1cc([Si](C)(C)C)n[nH]1 + hydrogen atom, [H]", "enthalpy_of_homolysis_ev": 4.468}
{"bond": "C-H", "radicals_formed": "[CH2][Si](C)(C)c1cc(S(C)=O)[nH]n1 + hydrogen atom, [H]", "enthalpy_of_homolysis_ev": 4.394}
{"bond": "C-Si", "radicals_formed": "C[Si](C)c1cc(S(C)=O)[nH]n1 + methyl radical, [CH3]", "enthalpy_of_homolysis_ev": 3.983}
{"bond": "C-S", "radicals_formed": "C[S]=O + C[Si](C)(C)c1c[c][nH]n1", "enthalpy_of_homolysis_ev": 3.073}
{"bond": "C-S", "radicals_formed": "methyl radical, [CH3] + C[Si](C)(C)c1cc([S]=O)[nH]n1", "enthalpy_of_homolysis_ev": 2.222}